Conformers, calculated (gas phase, atoms numbered as in the SMILES, hydrogens last, ±0.004 eV):

**c1ccc2c(c1)C[C@@H]1CNC[C@@H](CCc3ccnnn3)[C@H]21**

{"conformer": "1", "shape": "C11-C12-C13-C14 -63°; C12-C13-C14-C15 -176°; C13-C14-C15-C16 89°; C7 on C8 axial; C13 on C12 equatorial; C4 on C21 equatorial", "delta_e_ev": 0.000}
{"conformer": "2", "shape": "C11-C12-C13-C14 66°; C12-C13-C14-C15 -179°; C13-C14-C15-C16 -84°; C7 on C8 axial; C13 on C12 equatorial; C4 on C21 equatorial", "delta_e_ev": 0.045}
{"conformer": "3", "shape": "C11-C12-C13-C14 48°; C12-C13-C14-C15 68°; C13-C14-C15-C16 -119°; C7 on C8 axial; C13 on C12 equatorial; C4 on C21 equatorial", "delta_e_ev": 0.051}
{"conformer": "4", "shape": "C11-C12-C13-C14 -128°; C12-C13-C14-C15 -175°; C13-C14-C15-C16 105°; C7 on C8 axial; C13 on C12 equatorial; C4 on C21 equatorial", "delta_e_ev": 0.055}
{"conformer": "5", "shape": "C11-C12-C13-C14 -58°; C12-C13-C14-C15 87°; C13-C14-C15-C16 62°; C7 on C8 axial; C13 on C12 equatorial; C4 on C21 equatorial", "delta_e_ev": 0.058}

**c1ccc2c(c1)C[C@@H]1CNC[C@H](CCc3ccnnn3)[C@@H]21**

{"conformer": "1", "shape": "C11-C12-C13-C14 -73°; C12-C13-C14-C15 -90°; C13-C14-C15-C16 118°; C7 on C8 equatorial; C13 on C12 equatorial; C4 on C21 equatorial", "delta_e_ev": 0.000}
{"conformer": "2", "shape": "C11-C12-C13-C14 -76°; C12-C13-C14-C15 -180°; C13-C14-C15-C16 106°; C7 on C8 equatorial; C13 on C12 equatorial; C4 on C21 equatorial", "delta_e_ev": 0.004}
{"conformer": "3", "shape": "C11-C12-C13-C14 59°; C12-C13-C14-C15 56°; C13-C14-C15-C16 71°; C7 on C8 equatorial; C13 on C12 equatorial; C4 on C21 equatorial", "delta_e_ev": 0.005}
{"conformer": "4", "shape": "C11-C12-C13-C14 61°; C12-C13-C14-C15 172°; C13-C14-C15-C16 105°; C7 on C8 equatorial; C13 on C12 equatorial; C4 on C21 equatorial", "delta_e_ev": 0.023}
{"conformer": "5", "shape": "C11-C12-C13-C14 -82°; C12-C13-C14-C15 70°; C13-C14-C15-C16 -123°; C7 on C8 equatorial; C13 on C12 equatorial; C4 on C21 equatorial", "delta_e_ev": 0.034}